# Calculated isomers of C8H14BrFN2O4S (isolated molecules, 298.15 K, ±0.012 eV)

isomer                                                    enthalpy above the lowest of these (eV)
CS(=O)(=O)[C@@]1(N)CC[C@H](F)C[C@@](Br)([N+](=O)[O-])C1   0.103
CS(=O)(=O)[C@@]1(N)CC[C@@H](F)C[C@@](Br)([N+](=O)[O-])C1  0.041
CS(=O)(=O)[C@@]1(N)CC[C@@H](F)C[C@](Br)([N+](=O)[O-])C1   0.029
CS(=O)(=O)[C@@]1(N)CC[C@H](F)C[C@](Br)([N+](=O)[O-])C1    0.000